# Geometry (calculated, gas phase, Å, at the energy minimum)

## COCC/C(=N/O)c1ccc(F)cc1, C10H12FNO2

Rotational constants (GHz): 0.902, 0.460, 0.380

26
COCC/C(=N/O)c1ccc(F)cc1 C10H12FNO2
C 0.7974 -1.2503 -0.7719
O -0.4289 -0.1938 -3.1891
H -0.6628 2.6020 -0.0546
F 4.1512 -1.6657 0.4870
H -0.5065 0.7892 1.5849
H 2.0596 -2.9425 -0.3113
H -0.9789 -0.1832 -3.9751
C -1.4727 1.0220 1.1202
H -1.3467 -1.2111 2.4723
O -2.1967 -0.1659 0.9007
H 1.7088 1.9889 -0.3732
C -2.3273 -0.9195 2.0833
C 2.9563 0.3069 0.0609
C 1.7774 0.9094 -0.3646
H -2.8580 -0.3556 2.8567
H -2.0212 1.6850 1.7991
C 0.6952 0.1411 -0.7911
C 1.9626 -1.8675 -0.3375
H -2.8964 -1.8113 1.8382
H 3.8077 0.8866 0.3840
C -1.2628 1.7027 -0.2180
C -0.5693 0.7990 -1.1975
H -0.0425 -1.8463 -1.0962
H -2.2159 2.0048 -0.6479
C 3.0208 -1.0734 0.0680
N -1.1505 0.6485 -2.3273

## CC(C)[C@@H]1CC[C@@]2(N(C)C)OCC[C@@H]2C[C@@H]1S(N)(=O)=O, C14H28N2O3S

Rotational constants (GHz): 0.469, 0.265, 0.227

48
CC(C)[C@@H]1CC[C@@]2(N(C)C)OCC[C@@H]2C[C@@H]1S(N)(=O)=O C14H28N2O3S
C -3.1214 -0.6384 -0.6273
H 3.1919 -1.5779 1.7967
H -2.3813 3.4735 0.8911
C 3.3482 -1.6008 0.7174
O -2.5400 1.4381 1.1869
H -3.9675 -0.1148 -0.1710
C -1.4672 0.6677 0.6256
O 2.2632 -2.2258 -2.0928
H -0.7097 -1.9390 -0.5791
H 0.6159 -1.2882 1.1565
H -3.8939 2.7258 0.3501
C -0.9634 1.5060 -0.5678
C 3.9463 0.8149 0.8683
H -1.8609 3.2999 -1.4284
C -0.3023 0.7540 -1.7062
C 0.8650 -0.2347 1.2627
H -0.0690 1.6038 1.8886
H -3.4200 -1.6644 -0.8348
C 1.6452 0.2396 0.0261
C -2.8137 2.5979 0.3998
H -3.0382 -0.9783 2.0674
C -2.1642 2.3667 -0.9567
H 3.5584 0.9414 1.8817
H 2.6997 -2.3566 0.2851
C 3.1291 -0.2200 0.0986
H 3.5115 -0.2589 -0.9230
H -2.8363 1.8488 -1.6374
C -0.3626 0.5751 1.6694
H -2.8845 -0.1705 -1.5762
H 4.9865 0.5006 0.9522
H 4.3790 -1.9094 0.5448
S 0.9476 -1.6691 -2.0199
N -1.9535 -0.6683 0.2549
N 0.1329 -2.4716 -0.8398
H 3.9248 1.7876 0.3758
H -0.0825 1.4773 -2.4927
C -2.3021 -1.4763 1.4288
H 1.5577 -0.1738 2.1041
H 1.7780 0.3853 -2.0764
H -0.7705 0.1792 2.5988
H -2.7292 -2.4150 1.0797
H -0.0879 -3.4042 -1.1704
H -1.0034 0.0557 -2.1540
H 1.6854 1.3340 0.0838
O 0.1878 -1.6122 -3.2377
H -1.4190 -1.7128 2.0149
C 1.0235 0.0107 -1.3774
H -0.2334 2.1976 -0.1407

## CC(C)[C@@H]1CC[C@@]2(N(C)C)OCC[C@H]2C[C@@H]1S(N)(=O)=O, C14H28N2O3S

Rotational constants (GHz): 0.508, 0.253, 0.239

48
CC(C)[C@@H]1CC[C@@]2(N(C)C)OCC[C@H]2C[C@@H]1S(N)(=O)=O C14H28N2O3S
H 0.2256 1.7900 1.6555
C -0.3264 -0.9559 1.4625
H 5.1548 0.5767 -0.3864
H 2.9514 -0.6290 -2.2254
H 3.6161 -0.9209 0.7272
H -0.2259 2.8584 0.3430
H 2.6412 -2.0694 -1.2507
H 4.0987 1.5337 0.6497
N 0.1733 -0.2177 -2.2655
H 0.6558 -1.5776 -0.3611
N -1.9766 -1.1299 -0.3769
C 0.9224 -1.1595 0.6061
H -1.7163 1.2818 -0.6103
H 1.5432 -1.9088 1.1049
H -3.3382 0.3353 -1.0702
O -0.2743 2.2968 -2.1787
H -0.0877 -0.3213 2.3190
O -2.6149 -0.4372 1.7898
H 1.9936 0.4549 1.4360
C 4.1246 0.9007 -0.2399
H 1.8489 2.1044 -0.2232
O 1.9419 1.4084 -2.7376
H -3.6848 0.8789 2.9110
H 4.2912 -1.5133 -1.5006
C 3.2115 -0.3119 -0.0892
C -1.9977 -2.5774 -0.1572
H 3.8415 1.4996 -1.1047
C -1.5702 -0.3613 0.7987
C -2.4978 1.8311 1.3236
H -2.3586 -3.0524 -1.0676
H -3.4295 1.9710 0.7768
C 1.1131 1.2944 -0.2209
S 0.7308 1.2911 -1.9817
H -1.0008 -2.9579 0.0438
H -2.1661 2.8026 1.6875
C -3.2959 -0.7332 -0.8776
C -1.4462 1.1484 0.4324
H -0.6946 -0.4615 -1.7726
H -4.0922 -0.9913 -0.1748
H -2.6628 -2.8588 0.6659
C 3.2642 -1.1809 -1.3437
H -1.9382 0.9133 3.2098
H -0.6352 -1.9089 1.8896
H 0.1462 -0.3913 -3.2617
C -2.7086 0.8201 2.4356
C 1.8041 0.0747 0.4227
C -0.0801 1.8115 0.6058
H -3.4745 -1.2504 -1.8189

## CC(C)[C@@H]1CC[C@@]2(N(C)C)OCC[C@H]2C[C@H]1S(N)(=O)=O, C14H28N2O3S

Rotational constants (GHz): 0.483, 0.241, 0.191

48
CC(C)[C@@H]1CC[C@@]2(N(C)C)OCC[C@H]2C[C@H]1S(N)(=O)=O C14H28N2O3S
H 3.0303 0.2562 -2.8363
C 0.8601 0.2780 -1.4133
C -1.6525 -0.5197 0.6931
H 0.3843 -2.1604 -0.0058
H 2.1785 -0.0790 2.5096
H 0.1954 1.2350 1.7432
C 1.5485 2.6312 -1.0467
C 0.0311 0.3683 2.3945
H 3.3786 1.9907 -2.8357
H 2.0523 2.4927 -0.0783
H -2.5286 -0.3481 -1.2244
O -3.0853 -1.6686 2.5664
H -0.7305 1.5819 4.0071
C -1.5251 -0.4972 -0.8270
H -0.6277 -1.6313 2.2185
C 1.3211 0.0808 3.1598
H 0.6793 0.1826 -4.2918
H 1.4827 -1.8467 1.3016
C -0.3791 -0.8309 1.5153
H 1.8304 0.4873 0.4713
C 0.7604 -1.3667 0.6397
H 2.0510 3.4509 -1.5592
H -2.0057 0.9877 2.9514
H -0.6714 1.7547 -3.2424
H -0.8620 1.5467 -0.8622
H 1.5568 0.9117 3.8245
H -0.4233 -1.1512 -3.9004
H -1.2375 -0.1099 4.0794
S -2.9711 -1.6427 1.1406
H -2.9128 -3.4932 -0.0885
H -2.3397 -3.7428 1.4663
C -0.9052 0.7517 -2.8978
C -0.6440 0.6193 -1.3895
H 2.4392 -0.7954 -0.5422
H 1.1972 -0.8115 3.7773
C -1.0527 0.7296 3.4087
N 1.6013 1.4599 -1.9013
H -1.1755 -1.4610 -1.1993
H 3.6321 1.0465 -1.3632
H -1.9411 0.5275 -3.1457
C 0.0722 -0.2660 -3.5054
O 0.9163 -0.7043 -2.4341
O -4.1065 -1.3477 0.3216
H -2.0760 0.4384 1.0066
H 0.5241 2.9421 -0.8594
C 2.9851 1.1653 -2.2434
C 1.5212 -0.3298 -0.1810
N -2.3762 -3.1127 0.6777

## CN(C)CC(=O)O/N=C\P(C)C, C7H15N2O2P

Rotational constants (GHz): 1.224, 0.484, 0.384

27
CN(C)CC(=O)O/N=C\P(C)C C7H15N2O2P
H 3.5953 1.9152 0.8009
C 1.5044 0.6410 1.9127
C -2.6563 -2.8503 -1.7035
H 3.6087 0.1817 0.4234
C -2.6357 -0.2931 -0.7112
H -2.9444 -3.1653 -0.7006
H 1.2230 2.5141 -0.8217
H 0.4435 0.5086 2.1225
C 3.1077 1.1245 0.2109
O -1.1949 2.9709 0.8494
H 3.2354 1.3533 -0.8457
H 1.9002 1.4078 2.5948
H -3.5520 -2.6291 -2.2828
C -0.4969 2.1412 0.3498
H -0.7984 -2.1926 0.5096
N -2.3312 0.7861 -0.0972
H 1.3236 3.0699 0.8590
H 2.0116 -0.3002 2.1170
C -0.3234 -1.9205 -0.4328
H -2.1386 -3.6723 -2.1958
O -0.9262 0.9797 -0.2164
N 1.6936 0.9977 0.5162
C 1.0092 2.2389 0.2129
P -1.5484 -1.3831 -1.6917
H -3.7011 -0.5035 -0.6788
H 0.4014 -1.1264 -0.2655
H 0.1899 -2.7942 -0.8351